Acidities (calculated, gas phase, 298.15 K, ±1.9 kJ/mol):

**CS(=O)(=O)CN=[N+]=[N-]**

ion formed: atom; deprotonation enthalpy (kJ/mol)
CS(=O)(=O)[CH-]N=[N+]=[N-]: C; 1492.8
[CH2-]S(=O)(=O)CN=[N+]=[N-]: C; 1499.3

**CS(=O)CN=[N+]=[N-]**

CS(=O)[CH-]N=[N+]=[N-]: C; 1524.0
[CH2-]S(=O)CN=[N+]=[N-]: C; 1527.6